**Reaction thermochemistry, computed (isolated molecules, 298.15 K, ±0.03 eV)**

reaction: type | heat of reaction (eV)
CC(=O)c1cocc1Cl + hydrogen cyanide, C#N ⇌ CC(O)(C#N)c1cocc1Cl: addition of hydrogen cyanide to the carbonyl group | -0.346
CC(=O)c1cocc1Cl + chlorine, ClCl ⇌ CC(=O)c1coc(Cl)c1Cl + hydrogen chloride, Cl: chlorination of the aromatic ring | -1.112
CC(=O)c1cocc1Cl + methane, C ⇌ ethane, CC + O=Cc1cocc1Cl: exchange of groups with methane | 0.416
CC(=O)c1cocc1Cl + nitric acid, O[N+](=O)[O-] ⇌ CC(=O)c1coc([N+](=O)[O-])c1Cl + water, O: nitration of the aromatic ring with nitric acid | -0.911
CC(=O)c1cocc1Cl + chlorine, ClCl ⇌ CC(=O)c1c(Cl)coc1Cl + hydrogen chloride, Cl: chlorination of the aromatic ring | -1.062
CC(=O)c1cocc1Cl + methane, C ⇌ acetaldehyde, CC=O + Cc1cocc1Cl: exchange of groups with methane | 0.338
CC(=O)c1cocc1Cl + water, O ⇌ CC(O)(O)c1cocc1Cl: hydration of the carbonyl group | -0.168
CC(=O)c1cocc1Cl + hydroxylamine, NO ⇌ CC(=NO)c1cocc1Cl + water, O: oxime formation | -0.445